Tautomeric equilibria, calculated (isolated molecules, 298.15 K, ±0.3 to 0.7 kcal/mol):

| tautomer A | tautomer B | ΔH (A to B) (kcal/mol) | ΔG (A to B) (kcal/mol) |
| --- | --- | --- | --- |
| N=C(O)C1NC1Br | NC(=O)C1NC1Br | -12.9 | -13.5 |
| NC(O)=C1NC1Br | NC(=O)C1NC1Br | -37.9 | -37.5 |
| O=[N+]([O-])C1=C(O)OCC1 | O=C1OCCC1[N+](=O)[O-] | -9.6 | -9.9 |
| O=C1OCCC1=[N+]([O-])O | O=C1OCCC1[N+](=O)[O-] | -4.5 | -4.6 |
| CC(O)=CC(=O)C(F)F | CC(=O)CC(=O)C(F)F | 4.4 | 3.4 |
| C=C(O)CC(=O)C(F)F | CC(=O)CC(=O)C(F)F | -11.2 | -12.0 |
| CC(=O)CC(O)=C(F)F | CC(=O)CC(=O)C(F)F | -13.1 | -13.6 |
| C=C(O)CC(O)=C(F)F | CC(=O)CC(=O)C(F)F | -25.7 | -26.8 |
| COC(O)=C(CC=O)C(=O)NCC1CC1 | COC(=O)C(CC=O)C(=O)NCC1CC1 | -9.1 | -9.4 |
| COC(=O)C(C=CO)C(=O)NCC1CC1 | COC(=O)C(CC=O)C(=O)NCC1CC1 | -5.7 | -6.0 |
| COC(=O)C(C=CO)=C(O)NCC1CC1 | COC(=O)C(CC=O)C(=O)NCC1CC1 | -13.2 | -13.8 |
| COC(O)=C(C=CO)C(=O)NCC1CC1 | COC(=O)C(CC=O)C(=O)NCC1CC1 | -15.8 | -16.7 |
| O=CC1C=Nc2cc(-c3ccccc3)ccc21 | O=Cc1c[nH]c2cc(-c3ccccc3)ccc12 | -16.7 | -16.3 |
| OC=C1C=Nc2cc(-c3ccccc3)ccc21 | O=Cc1c[nH]c2cc(-c3ccccc3)ccc12 | -15.7 | -15.7 |
| NC(O)=CNC(=O)C(=CO)CC=O | NC(=O)CNC(=O)C(C=O)CC=O | -18.1 | -19.5 |
| NC(O)=CNC(=O)C(C=O)C=CO | NC(=O)CNC(=O)C(C=O)CC=O | -28.2 | -28.9 |
| N=C(O)CNC(=O)C(C=O)C=CO | NC(=O)CNC(=O)C(C=O)CC=O | -22.1 | -22.2 |
| NC(O)=CNC(=O)C(C=O)CC=O | NC(=O)CNC(=O)C(C=O)CC=O | -21.2 | -21.6 |
| C=C(O)CNc1cccc(C2CC2)c1 | CC(=O)CNc1cccc(C2CC2)c1 | -12.5 | -13.6 |
| CC(O)C=Nc1cccc(C2CC2)c1 | CC(=O)CNc1cccc(C2CC2)c1 | -7.7 | -8.3 |
| CC(O)=CNc1cccc(C2CC2)c1 | CC(=O)CNc1cccc(C2CC2)c1 | -11.1 | -11.5 |
| NCC1CCC(=CO)C1 | NCC1CCC(C=O)C1 | -7.5 | -6.7 |